Conformers, calculated (gas phase, atoms numbered as in the SMILES, hydrogens last, ±0.4 kJ/mol)

C[C@@H]([C@@H]1CN1)[C@H](C[C@@H]1[C@H]2NCC[C@H]2S[C@H]1OC#N)OC(F)(F)F:

conformer	shape	relative energy (kJ/mol)
1	C1-C2-C3-C4 -80°; C1-C2-C6-C7 179°; C2-C6-C7-C8 -46°; C6-C7-C8-C9 -59°; S14-C15-O16-C17 -160°; hydrogen bond N10-H···O16 2.29 Å	0.0
2	C1-C2-C3-C4 -77°; C1-C2-C6-C7 172°; C2-C6-C7-C8 80°; C6-C7-C8-C9 174°; S14-C15-O16-C17 -174°; hydrogen bond N10-H···O16 2.28 Å	0.6
3	C1-C2-C3-C4 -83°; C1-C2-C6-C7 166°; C2-C6-C7-C8 172°; C6-C7-C8-C9 -154°; S14-C15-O16-C17 -62°; hydrogen bond N10-H···O16 2.28 Å	4.5
4	C1-C2-C3-C4 31°; C1-C2-C6-C7 57°; C2-C6-C7-C8 59°; C6-C7-C8-C9 -173°; S14-C15-O16-C17 -174°	5.8
5	C1-C2-C3-C4 26°; C1-C2-C6-C7 -67°; C2-C6-C7-C8 179°; C6-C7-C8-C9 -151°; S14-C15-O16-C17 -61°	8.5

COC(O)(CCCO)OC:

conformer	shape	relative energy (kJ/mol)
1	C1-O2-C3-O4 45°; O2-C3-O4-H14 176°; O2-C3-C5-C6 159°; C3-C5-C6-C7 62°; C5-C6-C7-O8 -67°; hydrogen bond O4-H···O8 2.03 Å; hydrogen bond O8-H···O9 1.92 Å	0.0
2	C1-O2-C3-O4 -65°; O2-C3-O4-H14 -60°; O2-C3-C5-C6 42°; C3-C5-C6-C7 65°; C5-C6-C7-O8 -66°; hydrogen bond O4-H···O8 1.81 Å	1.3
3	C1-O2-C3-O4 -53°; O2-C3-O4-H14 104°; O2-C3-C5-C6 78°; C3-C5-C6-C7 -57°; C5-C6-C7-O8 -51°; hydrogen bond O8-H···O2 2.06 Å	1.6
4	C1-O2-C3-O4 -177°; O2-C3-O4-H14 19°; O2-C3-C5-C6 61°; C3-C5-C6-C7 -76°; C5-C6-C7-O8 -57°	8.3
5	C1-O2-C3-O4 -54°; O2-C3-O4-H14 106°; O2-C3-C5-C6 67°; C3-C5-C6-C7 180°; C5-C6-C7-O8 -60°	9.4

COP(=O)(/C=C/Cl)OC:

conformer	shape	relative energy (kJ/mol)
1	C1-O2-P3-O4 41°; O2-P3-C5-C6 123°; O2-P3-O8-C9 -74°	0.0
2	C1-O2-P3-O4 45°; O2-P3-C5-C6 129°; O2-P3-O8-C9 -170°	2.9
3	C1-O2-P3-O4 -46°; O2-P3-C5-C6 -99°; O2-P3-O8-C9 -160°	6.5
4	C1-O2-P3-O4 -171°; O2-P3-C5-C6 126°; O2-P3-O8-C9 -170°	9.6
5	C1-O2-P3-O4 172°; O2-P3-C5-C6 100°; O2-P3-O8-C9 159°	12.3

17
COP(=O)(/C=C/Cl)OC conformer 1, 0.0 kJ/mol
C -2.2561 -0.4684 -0.3208
O -1.0816 0.2504 -0.7213
P 0.2900 -0.1173 -0.0126
O 0.4844 -1.5498 0.2022
C 0.3562 0.8554 1.4695
C 0.5058 0.2201 2.6294
Cl 0.5527 1.0338 4.1427
O 1.3206 0.6316 -0.9332
C 1.5968 0.0861 -2.2329
H -2.5263 -0.2065 0.7015
H -3.0480 -0.1646 -0.9960
H -2.0826 -1.5387 -0.3923
H 0.2562 1.9310 1.4207
H 0.6118 -0.8527 2.6953
H 0.7277 0.2043 -2.8759
H 1.8600 -0.9654 -2.1472
H 2.4324 0.6508 -2.6293

17
COP(=O)(/C=C/Cl)OC conformer 2, 2.9 kJ/mol
C 0.3765 -0.8221 -2.5369
O -0.2421 0.2080 -1.7533
P 0.2029 0.3424 -0.2487
O 1.6359 0.2775 0.0291
C -0.7069 -0.9109 0.6347
C -0.0394 -1.7486 1.4254
Cl -0.8028 -2.9967 2.3298
O -0.5284 1.6999 0.0715
C -0.2249 2.3361 1.3208
H 1.4573 -0.7106 -2.5150
H 0.0039 -0.6999 -3.5472
H 0.0981 -1.8051 -2.1587
H -1.7815 -0.9786 0.5240
H 1.0324 -1.6982 1.5497
H -0.5710 1.7234 2.1524
H 0.8458 2.5026 1.4055
H -0.7557 3.2810 1.3169

17
COP(=O)(/C=C/Cl)OC conformer 3, 6.5 kJ/mol
C 0.7019 -2.0248 -1.7032
O 0.6563 -0.6090 -1.4621
P -0.3975 -0.0685 -0.4265
O -1.7537 -0.6002 -0.5359
C -0.2787 1.6885 -0.6606
C 0.4439 2.4482 0.1580
Cl 0.5418 4.1586 0.0033
O 0.3108 -0.3718 0.9613
C -0.5014 -0.4158 2.1446
H -0.2936 -2.3960 -1.9336
H 1.3644 -2.1689 -2.5488
H 1.0994 -2.5359 -0.8289
H -0.8472 2.1272 -1.4695
H 1.0243 2.0521 0.9775
H -1.3893 -1.0155 1.9667
H -0.7926 0.5921 2.4370
H 0.1114 -0.8602 2.9208

17
COP(=O)(/C=C/Cl)OC conformer 4, 9.6 kJ/mol
C 2.2876 1.1144 0.0615
O 0.9596 1.6410 0.0042
P -0.3013 0.7227 -0.1756
O -1.5382 1.4510 -0.4169
C -0.3878 -0.3228 1.2668
C -1.5193 -0.3376 1.9673
Cl -1.7415 -1.3103 3.3680
O 0.1832 -0.2444 -1.3353
C -0.7978 -1.0964 -1.9428
H 2.9474 1.9657 0.1825
H 2.5230 0.5849 -0.8574
H 2.4006 0.4478 0.9153
H 0.4493 -0.9442 1.5582
H -2.3754 0.2636 1.6993
H -0.2835 -1.6563 -2.7155
H -1.2121 -1.7833 -1.2055
H -1.5939 -0.4959 -2.3740

C#C[C@@H](CC=O)Cc1ccc(N)cc1:

conformer	shape	relative energy (kJ/mol)
1	C2-C3-C4-C5 -171°; C3-C4-C5-O6 7°; C2-C3-C7-C8 -76°; C3-C7-C8-C9 76°; C10-C11-N12-H24 156°	0.0
2	C2-C3-C4-C5 -164°; C3-C4-C5-O6 6°; C2-C3-C7-C8 67°; C3-C7-C8-C9 82°; C10-C11-N12-H24 -28°	1.7
3	C2-C3-C4-C5 -72°; C3-C4-C5-O6 -10°; C2-C3-C7-C8 175°; C3-C7-C8-C9 112°; C10-C11-N12-H24 27°	3.1
4	C2-C3-C4-C5 -62°; C3-C4-C5-O6 138°; C2-C3-C7-C8 174°; C3-C7-C8-C9 103°; C10-C11-N12-H24 156°	4.5
5	C2-C3-C4-C5 64°; C3-C4-C5-O6 6°; C2-C3-C7-C8 -179°; C3-C7-C8-C9 -73°; C10-C11-N12-H24 -27°	4.8

C[Si@@](CBr)(CCCCc1ccccc1)[C@]1(NO)CS1:

conformer	shape	relative energy (kJ/mol)
1	C1-Si2-C3-Br4 163°; C1-Si2-C5-C6 -38°; Si2-C5-C6-C7 -62°; C5-C6-C7-C8 -176°; C6-C7-C8-C9 -178°	0.0
2	C1-Si2-C3-Br4 179°; C1-Si2-C5-C6 40°; Si2-C5-C6-C7 70°; C5-C6-C7-C8 -171°; C6-C7-C8-C9 67°	9.6
3	C1-Si2-C3-Br4 -39°; C1-Si2-C5-C6 -162°; Si2-C5-C6-C7 -160°; C5-C6-C7-C8 176°; C6-C7-C8-C9 -59°	9.7
4	C1-Si2-C3-Br4 -35°; C1-Si2-C5-C6 71°; Si2-C5-C6-C7 -60°; C5-C6-C7-C8 -175°; C6-C7-C8-C9 180°	10.8
5	C1-Si2-C3-Br4 178°; C1-Si2-C5-C6 66°; Si2-C5-C6-C7 -180°; C5-C6-C7-C8 61°; C6-C7-C8-C9 56°	11.2

C=CCc1cccnc1C(C)=O:

conformer	shape	relative energy (kJ/mol)
1	C1-C2-C3-C4 -115°; C2-C3-C4-C5 92°; N8-C9-C10-C11 18°	0.0
2	C1-C2-C3-C4 -119°; C2-C3-C4-C5 16°; N8-C9-C10-C11 -14°	2.7
3	C1-C2-C3-C4 -9°; C2-C3-C4-C5 103°; N8-C9-C10-C11 -14°	3.2
4	C1-C2-C3-C4 120°; C2-C3-C4-C5 94°; N8-C9-C10-C11 -4°	3.4